Calculated positions (Å), relaxed molecules. Atoms in no particular order

atom x y z
F1 -1.462 0.953 -0.775
C2 0.332 -0.585 -0.159
N3 1.687 0.226 -2.216
C4 1.079 -0.132 -1.299
C5 0.101 0.393 0.988
H6 -1.814 -0.627 0.446
H7 0.506 1.382 0.844
C8 -1.020 0.019 0.101
H9 0.130 0.002 1.992
H10 0.460 -1.630 0.080

Bonds of each atom but hydrogen, with their lengths:
F1: C8 1.355
C2: C4 1.436, C5 1.525, C8 1.503, H10 1.080
N3: C4 1.157
C4: C2 1.436, N3 1.157
C5: C2 1.525, H7 1.078, C8 1.478, H9 1.078
C8: F1 1.355, C2 1.503, C5 1.478, H6 1.080

Triple bond: N3#C4

SMILES: N#C[C@H]1C[C@H]1F

Atoms in the order of the SMILES: N3, C4, C2, C5, C8, F1


atom x y z
H1 -0.598 0.224 1.854
Br2 1.192 -1.618 -2.481
H3 0.669 -2.919 -0.425
H4 -0.807 2.348 -0.418
O5 -1.573 0.410 -0.016
C6 0.897 0.267 0.245
C7 -1.207 1.733 0.378
C8 0.502 -1.873 -0.642
C9 -0.438 0.581 0.843
H10 1.684 0.743 0.827
O11 1.189 -1.125 0.283
H12 -0.550 -1.618 -0.718
H13 0.943 0.630 -0.785
H14 -1.899 2.215 1.055

Bonds of each atom but hydrogen, with their lengths:
Br2: C8 1.981
O5: C7 1.428, C9 1.434
C6: C9 1.496, H10 1.088, O11 1.423, H13 1.093
C7: H4 1.083, O5 1.428, C9 1.461, H14 1.081
C8: Br2 1.981, H3 1.081, O11 1.374, H12 1.085
C9: H1 1.084, O5 1.434, C6 1.496, C7 1.461
O11: C6 1.423, C8 1.374

SMILES: BrCOC[C@H]1CO1

Atoms in the order of the SMILES: Br2, C8, O11, C6, C9, C7, O5